Bond dissociation enthalpy by substituent (calculated, isolated molecules, 298.15 K, machine-learned potential, ±0.02 eV):

substituent: molecule | product | bond dissociation enthalpy (eV)
dimethylamino: CN(C)c1cc([N+](=O)[O-])n[nH]1 | CN(C)C1=CC([N+](=O)[O-])=N[N]1 + [H] | 3.798
amino: Nc1cc([N+](=O)[O-])n[nH]1 | NC1=CC([N+](=O)[O-])=N[N]1 + [H] | 4.007
hydroxy: O=[N+]([O-])c1cc(O)[nH]n1 | O=[N+]([O-])C1=N[N]C(O)=C1 + [H] | 4.268
methoxy: COc1cc([N+](=O)[O-])n[nH]1 | COC1=CC([N+](=O)[O-])=N[N]1 + [H] | 4.268
methylthio: CSc1cc([N+](=O)[O-])n[nH]1 | CSC1=CC([N+](=O)[O-])=N[N]1 + [H] | 4.289
acetamido: CC(=O)Nc1cc([N+](=O)[O-])n[nH]1 | CC(=O)NC1=CC([N+](=O)[O-])=N[N]1 + [H] | 4.362
mercapto: O=[N+]([O-])c1cc(S)[nH]n1 | O=[N+]([O-])C1=N[N]C(S)=C1 + [H] | 4.369
phenyl: O=[N+]([O-])c1cc(-c2ccccc2)[nH]n1 | O=[N+]([O-])C1=N[N]C(c2ccccc2)=C1 + [H] | 4.445
vinyl: C=Cc1cc([N+](=O)[O-])n[nH]1 | C=CC1=CC([N+](=O)[O-])=N[N]1 + [H] | 4.469
cyclopropyl: O=[N+]([O-])c1cc(C2CC2)[nH]n1 | O=[N+]([O-])C1=N[N]C(C2CC2)=C1 + [H] | 4.561
acetoxy: CC(=O)Oc1cc([N+](=O)[O-])n[nH]1 | CC(=O)OC1=CC([N+](=O)[O-])=N[N]1 + [H] | 4.577
fluoro: O=[N+]([O-])c1cc(F)[nH]n1 | O=[N+]([O-])C1=N[N]C(F)=C1 + [H] | 4.586
chloro: O=[N+]([O-])c1cc(Cl)[nH]n1 | O=[N+]([O-])C1=N[N]C(Cl)=C1 + [H] | 4.650
bromo: O=[N+]([O-])c1cc(Br)[nH]n1 | O=[N+]([O-])C1=N[N]C(Br)=C1 + [H] | 4.670
ethynyl: C#Cc1cc([N+](=O)[O-])n[nH]1 | C#CC1=CC([N+](=O)[O-])=N[N]1 + [H] | 4.683
tert-butyl: CC(C)(C)c1cc([N+](=O)[O-])n[nH]1 | CC(C)(C)C1=CC([N+](=O)[O-])=N[N]1 + [H] | 4.697
isopropyl: CC(C)c1cc([N+](=O)[O-])n[nH]1 | CC(C)C1=CC([N+](=O)[O-])=N[N]1 + [H] | 4.715
ethyl: CCc1cc([N+](=O)[O-])n[nH]1 | CCC1=CC([N+](=O)[O-])=N[N]1 + [H] | 4.716
methyl: Cc1cc([N+](=O)[O-])n[nH]1 | CC1=CC([N+](=O)[O-])=N[N]1 + [H] | 4.721
benzyl: O=[N+]([O-])c1cc(Cc2ccccc2)[nH]n1 | O=[N+]([O-])C1=N[N]C(Cc2ccccc2)=C1 + [H] | 4.739
hydroxymethyl: O=[N+]([O-])c1cc(CO)[nH]n1 | O=[N+]([O-])C1=N[N]C(CO)=C1 + [H] | 4.797
aminomethyl: NCc1cc([N+](=O)[O-])n[nH]1 | NCC1=CC([N+](=O)[O-])=N[N]1 + [H] | 4.809
carbamoyl: NC(=O)c1cc([N+](=O)[O-])n[nH]1 | NC(=O)C1=CC([N+](=O)[O-])=N[N]1 + [H] | 4.874
H: O=[N+]([O-])c1cc[nH]n1 | O=[N+]([O-])C1=N[N]C=C1 + [H] | 4.934
trifluoromethyl: O=[N+]([O-])c1cc(C(F)(F)F)[nH]n1 | O=[N+]([O-])C1=N[N]C(C(F)(F)F)=C1 + [H] | 4.985
formyl: O=Cc1cc([N+](=O)[O-])n[nH]1 | O=CC1=CC([N+](=O)[O-])=N[N]1 + [H] | 4.985
methylsulfonyl: CS(=O)(=O)c1cc([N+](=O)[O-])n[nH]1 | CS(=O)(=O)C1=CC([N+](=O)[O-])=N[N]1 + [H] | 4.989
acetyl: CC(=O)c1cc([N+](=O)[O-])n[nH]1 | CC(=O)C1=CC([N+](=O)[O-])=N[N]1 + [H] | 5.002
cyano: N#Cc1cc([N+](=O)[O-])n[nH]1 | N#CC1=CC([N+](=O)[O-])=N[N]1 + [H] | 5.020
methoxycarbonyl: COC(=O)c1cc([N+](=O)[O-])n[nH]1 | COC(=O)C1=CC([N+](=O)[O-])=N[N]1 + [H] | 5.093
carboxy: O=C(O)c1cc([N+](=O)[O-])n[nH]1 | O=C(O)C1=CC([N+](=O)[O-])=N[N]1 + [H] | 5.106

vinyl: C=CC(CN)CC(N)=O | C=C[CH]CN + [CH2]C(N)=O | 3.223
amino: NCC(N)CC(N)=O | N[CH]CN + [CH2]C(N)=O | 3.543
ethyl: CCC(CN)CC(N)=O | CC[CH]CN + [CH2]C(N)=O | 3.764
methyl: CC(CN)CC(N)=O | C[CH]CN + [CH2]C(N)=O | 3.800
H: NCCCC(N)=O | [CH2]CN + [CH2]C(N)=O | 3.831
hydroxymethyl: NCC(CO)CC(N)=O | NC[CH]CO + [CH2]C(N)=O | 3.879

trimethylsilyl: C[Si](C)(C)COCOCCCl | C[Si](C)(C)C[O] + [CH2]OCCCl | 3.477
H: COCOCCCl | C[O] + [CH2]OCCCl | 3.869
bromo: ClCCOCOCBr | [CH2]OCCCl + [O]CBr | 3.874
4-methoxyphenyl: COc1ccc(COCOCCCl)cc1 | COc1ccc(C[O])cc1 + [CH2]OCCCl | 3.884
acetamido: CC(=O)NCOCOCCCl | CC(=O)NC[O] + [CH2]OCCCl | 3.893
phenoxy: ClCCOCOCOc1ccccc1 | [CH2]OCCCl + [O]COc1ccccc1 | 3.897
trifluoromethyl: FC(F)(F)COCOCCCl | [O]CC(F)(F)F + [CH2]OCCCl | 3.918
2-thienyl: ClCCOCOCc1cccs1 | [CH2]OCCCl + [O]Cc1cccs1 | 3.959